Computed bond lengths and angles (isolated molecules, atoms numbered as in the SMILES, hydrogens last)

**COC(C)(C)C[N+](=O)[O-]**

bond   length (Å)
C1-O2  1.415
O2-C3  1.417
C3-C4  1.518
C3-C5  1.526
C3-C6  1.538
C6-N7  1.488
N7=O8  1.222
N7-O9  1.221

angle     value (degrees)
C1-O2-C3  117.1
O2-C3-C4  104.5
O2-C3-C5  112.4
O2-C3-C6  111.1
C4-C3-C5  110.1
C4-C3-C6  111.7
C5-C3-C6  107.1
C3-C6-N7  111.5
C6-N7-O8  117.5
C6-N7-O9  117.3
O8-N7-O9  125.2

**COC(=O)C[C@@H](CC=O)NC(C)=O**

bond     length (Å)
C1-O2    1.433
O2-C3    1.340
C3=O4    1.207
C3-C5    1.505
C5-C6    1.529
C6-C7    1.523
C7-C8    1.499
C8=O9    1.211
C6-N10   1.452
N10-C11  1.362
C11-C12  1.509
C11=O13  1.219

angle        value (degrees)
C1-O2-C3     114.6
O2-C3-O4     123.3
O2-C3-C5     110.9
O4-C3-C5     125.8
C3-C5-C6     113.6
C5-C6-C7     113.9
C5-C6-N10    110.2
C7-C6-N10    110.1
C6-C7-C8     115.9
C7-C8-O9     125.0
C6-N10-C11   120.4
N10-C11-C12  115.3
N10-C11-O13  122.4
C12-C11-O13  122.2

**CC(=O)[C@@H]1CC[C@@H](Cl)C[C@@H]2O[C@]2(C=O)N1**

bond     length (Å)
C1-C2    1.506
C2=O3    1.210
C2-C4    1.526
C4-C5    1.534
C5-C6    1.539
C6-C7    1.523
C7-Cl8   1.805
C7-C9    1.519
C9-C10   1.499
C10-O11  1.423
O11-C12  1.431
C12-C13  1.501
C13=O14  1.206
C12-N15  1.413
N15-C4   1.454
C12-C10  1.477

angle       value (degrees)
C1-C2-O3    121.4
C1-C2-C4    117.7
O3-C2-C4    120.8
C2-C4-C5    111.6
C2-C4-N15   107.8
C5-C4-N15   113.2
C4-C5-C6    114.6
C5-C6-C7    114.7
C6-C7-Cl8   107.8
C6-C7-C9    115.5
Cl8-C7-C9   109.5
C7-C9-C10   112.7
C9-C10-O11  116.0
C9-C10-C12  119.0

**CC(=O)[C@@H]1CC[C@@H](Cl)C[C@H]2O[C@]2(C=O)N1**

bond     length (Å)
C1-C2    1.507
C2=O3    1.210
C2-C4    1.534
C4-C5    1.530
C5-C6    1.552
C6-C7    1.533
C7-Cl8   1.795
C7-C9    1.532
C9-C10   1.495
C10-O11  1.421
O11-C12  1.443
C12-C13  1.503
C13=O14  1.208
C12-N15  1.414
N15-C4   1.484
C12-C10  1.464

angle       value (degrees)
C1-C2-O3    121.5
C1-C2-C4    117.1
O3-C2-C4    121.4
C2-C4-C5    110.7
C2-C4-N15   108.0
C5-C4-N15   114.7
C4-C5-C6    117.6
C5-C6-C7    115.5
C6-C7-Cl8   109.3
C6-C7-C9    115.6
Cl8-C7-C9   107.7
C7-C9-C10   106.0
C9-C10-O11  124.8
C9-C10-C12  121.8

**O=C(O)CC[C@@]12CNCS[C@@H]1C[C@]2(CO)C(F)(F)F**

bond     length (Å)
O1=C2    1.211
C2-O3    1.339
C2-C4    1.500
C4-C5    1.531
C5-C6    1.523
C6-C7    1.524
C7-N8    1.469
N8-C9    1.457
C9-S10   1.820
S10-C11  1.809
C11-C12  1.539
C12-C13  1.547
C13-C14  1.535
C14-O15  1.407
C13-C16  1.521
C16-F17  1.339
C16-F18  1.344
C16-F19  1.338
C11-C6   1.564
C13-C6   1.579

angle       value (degrees)
O1-C2-O3    122.1
O1-C2-C4    124.4
O3-C2-C4    113.5
C2-C4-C5    111.3
C4-C5-C6    114.1
C5-C6-C7    111.4
C5-C6-C11   115.2
C5-C6-C13   117.3
C7-C6-C11   109.0
C7-C6-C13   114.6
C11-C6-C13  87.0
C6-C7-N8    109.9
C7-N8-C9    114.7
N8-C9-S10   114.7

**O=C(O)CC[C@@]12CNCS[C@H]1C[C@@]2(CO)C(F)(F)F**

bond     length (Å)
O1=C2    1.202
C2-O3    1.350
C2-C4    1.503
C4-C5    1.522
C5-C6    1.532
C6-C7    1.530
C7-N8    1.469
N8-C9    1.440
C9-S10   1.865
S10-C11  1.792
C11-C12  1.530
C12-C13  1.564
C13-C14  1.527
C14-O15  1.418
C13-C16  1.523
C16-F17  1.335
C16-F18  1.345
C16-F19  1.339
C11-C6   1.547
C13-C6   1.586

angle       value (degrees)
O1-C2-O3    122.4
O1-C2-C4    126.2
O3-C2-C4    111.4
C2-C4-C5    111.6
C4-C5-C6    114.4
C5-C6-C7    110.8
C5-C6-C11   111.7
C5-C6-C13   113.7
C7-C6-C11   107.6
C7-C6-C13   124.5
C11-C6-C13  85.0
C6-C7-N8    109.8
C7-N8-C9    117.4
N8-C9-S10   118.1